Computed bonds broken and formed (gas phase, 298.15 K, bond dissociation enthalpies in kJ/mol, from a machine-learned potential, ±2 kJ/mol)

O=CCNC(=O)NCCl + CCl → CC(=O)CNC(=O)NCCl + Cl
Broken: C-H in O=CCNC(=O)NCCl 385, C-Cl in CCl 350
Formed: C-C in CC(=O)CNC(=O)NCCl 368, H-Cl in Cl 431
ΔH = 735 - 799 = -64 kJ/mol

CC(=O)OC1CC(=O)N(O)C1 + F → CC(=O)OC1CC(=O)N(F)C1 + O
Broken: N-O in CC(=O)OC1CC(=O)N(O)C1 290, F-H in F 570
Formed: N-F in CC(=O)OC1CC(=O)N(F)C1 290, O-H in O 496
ΔH = 860 - 786 = 74 kJ/mol

CSC(Cc1ccc(N)cc1)OC(C)=O + ClCl → Cl + CC(=O)OC(Cc1ccc(N)cc1)SCCl
Broken: H-C in CSC(Cc1ccc(N)cc1)OC(C)=O 396, Cl-Cl in ClCl 242
Formed: H-Cl in Cl 431, C-Cl in CC(=O)OC(Cc1ccc(N)cc1)SCCl 316
ΔH = 638 - 747 = -109 kJ/mol